**Calculated bond dissociation enthalpies (gas phase, 298.15 K, some bonds left out, from a machine-learned potential, ±0.6 kcal/mol)**

O=C(CCl)OC(=O)Cc1ccc([N+](=O)[O-])cc1

bond	radicals formed	bond dissociation enthalpy (kcal/mol)
C-Cl	[CH2]C(=O)OC(=O)Cc1ccc([N+](=O)[O-])cc1 + chlorine atom ([Cl])	76.4
C-C	O=[C]OC(=O)CCl + [CH2]c1ccc([N+](=O)[O-])cc1	77.9
C-H	O=C([CH]c1ccc([N+](=O)[O-])cc1)OC(=O)CCl + hydrogen atom ([H])	85.1
C-C	O=[C]OC(=O)Cc1ccc([N+](=O)[O-])cc1 + [CH2]Cl	85.8
C-O	O=[C]CCl + [O]C(=O)Cc1ccc([N+](=O)[O-])cc1	89.5
C-H	O=C([CH]Cl)OC(=O)Cc1ccc([N+](=O)[O-])cc1 + hydrogen atom ([H])	91.1
C-O	[O]C(=O)CCl + O=[C]Cc1ccc([N+](=O)[O-])cc1	91.3
C-C	[CH2]C(=O)OC(=O)CCl + O=[N+]([O-])c1cc[c]cc1	99.0
C-H	O=C(CCl)OC(=O)Cc1[c]cc([N+](=O)[O-])cc1 + hydrogen atom ([H])	113.9
C-H	O=C(CCl)OC(=O)Cc1c[c]c([N+](=O)[O-])cc1 + hydrogen atom ([H])	115.8

O=C(CO)OC(=O)CCl

bond	radicals formed	bond dissociation enthalpy (kcal/mol)
C-Cl	[CH2]C(=O)OC(=O)CO + chlorine atom ([Cl])	75.7
C-H	O=C([CH]O)OC(=O)CCl + hydrogen atom ([H])	83.5
C-C	O=[C]OC(=O)CO + [CH2]Cl	85.0
C-C	O=[C]OC(=O)CCl + [CH2]O	88.0
C-O	[CH2]C(=O)OC(=O)CCl + hydroxyl radical ([OH])	89.8
C-O	[O]C(=O)CO + O=[C]CCl	90.7
C-H	O=C([CH]Cl)OC(=O)CO + hydrogen atom ([H])	91.1
C-O	O=[C]CO + [O]C(=O)CCl	91.5
O-H	[O]CC(=O)OC(=O)CCl + hydrogen atom ([H])	108.0

O=C(COC(F)(F)F)OC(=O)CC(F)F

bond	radicals formed	bond dissociation enthalpy (kcal/mol)
C-C	O=[C]OC(=O)CC(F)F + [CH2]OC(F)(F)F	86.6
C-C	[CH2]C(=O)OC(=O)COC(F)(F)F + F[CH]F	89.3
C-O	[CH2]C(=O)OC(=O)CC(F)F + [O]C(F)(F)F	89.6
C-O	O=[C]COC(F)(F)F + [O]C(=O)CC(F)F	91.2
C-C	O=[C]OC(=O)COC(F)(F)F + [CH2]C(F)F	91.6
C-H	O=C([CH]OC(F)(F)F)OC(=O)CC(F)F + hydrogen atom ([H])	91.7
C-O	[O]C(=O)COC(F)(F)F + O=[C]CC(F)F	92.7
C-H	O=C([CH]C(F)F)OC(=O)COC(F)(F)F + hydrogen atom ([H])	98.4
C-O	[O]CC(=O)OC(=O)CC(F)F + F[C](F)F	102.4
C-H	O=C(COC(F)(F)F)OC(=O)C[C](F)F + hydrogen atom ([H])	102.9
C-F	O=C(C[CH]F)OC(=O)COC(F)(F)F + fluorine atom ([F])	120.6
C-F	O=C(CO[C](F)F)OC(=O)CC(F)F + fluorine atom ([F])	128.3

O=C(COC(F)(F)F)OC(=O)CC1CCC1

bond	radicals formed	bond dissociation enthalpy (kcal/mol)
C-C	O=[C]OC(=O)CC1CCC1 + [CH2]OC(F)(F)F	86.6
C-C	[CH2]C(=O)OC(=O)COC(F)(F)F + [CH]1CCC1	87.9
C-O	[CH2]C(=O)OC(=O)CC1CCC1 + [O]C(F)(F)F	90.8
C-O	O=[C]COC(F)(F)F + [O]C(=O)CC1CCC1	91.0
C-H	O=C([CH]OC(F)(F)F)OC(=O)CC1CCC1 + hydrogen atom ([H])	92.4
C-C	O=[C]OC(=O)COC(F)(F)F + [CH2]C1CCC1	92.4
C-H	O=C([CH]C1CCC1)OC(=O)COC(F)(F)F + hydrogen atom ([H])	93.0
C-O	[O]C(=O)COC(F)(F)F + O=[C]CC1CCC1	93.3
C-H	O=C(COC(F)(F)F)OC(=O)C[C]1CCC1 + hydrogen atom ([H])	99.6
C-H	O=C(COC(F)(F)F)OC(=O)CC1C[CH]C1 + hydrogen atom ([H])	100.1
C-H	O=C(COC(F)(F)F)OC(=O)CC1[CH]CC1 + hydrogen atom ([H])	100.5
C-O	[O]CC(=O)OC(=O)CC1CCC1 + F[C](F)F	102.9
C-F	O=C(CO[C](F)F)OC(=O)CC1CCC1 + fluorine atom ([F])	128.0

O=C(CS)OC(=O)CCCO

bond	radicals formed	bond dissociation enthalpy (kcal/mol)
C-S	[CH2]C(=O)OC(=O)CCCO + sulfanyl radical ([SH])	67.8
C-C	O=[C]OC(=O)CCCO + [CH2]S	82.1
C-H	O=C([CH]S)OC(=O)CCCO + hydrogen atom ([H])	84.7
C-C	[CH2]CC(=O)OC(=O)CS + [CH2]O	87.5
S-H	O=C(C[S])OC(=O)CCCO + hydrogen atom ([H])	87.5
C-C	[CH2]C(=O)OC(=O)CS + [CH2]CO	87.8
C-O	O=[C]CS + [O]C(=O)CCCO	89.8
C-O	[O]C(=O)CS + O=[C]CCCO	90.9
C-C	O=[C]OC(=O)CS + [CH2]CCO	92.7
C-H	O=C([CH]CCO)OC(=O)CS + hydrogen atom ([H])	94.0
C-O	[CH2]CCC(=O)OC(=O)CS + hydroxyl radical ([OH])	95.2
C-H	O=C(CS)OC(=O)CC[CH]O + hydrogen atom ([H])	95.9
C-H	O=C(CS)OC(=O)C[CH]CO + hydrogen atom ([H])	99.6
O-H	[O]CCCC(=O)OC(=O)CS + hydrogen atom ([H])	105.8

O=C(C[SiH3])OC(=O)CC1CO1

bond	radicals formed	bond dissociation enthalpy (kcal/mol)
C-Si	[CH2]C(=O)OC(=O)CC1CO1 + [SiH3]	83.1
C-C	O=[C]OC(=O)C[SiH3] + [CH2]C1CO1	87.8
C-C	O=[C]OC(=O)CC1CO1 + [CH2][SiH3]	89.1
C-O	[O]C(=O)C[SiH3] + O=[C]CC1CO1	89.7
C-O	O=[C]C[SiH3] + [O]C(=O)CC1CO1	90.1
C-H	O=C([CH]C1CO1)OC(=O)C[SiH3] + hydrogen atom ([H])	91.7
C-C	[CH2]C(=O)OC(=O)C[SiH3] + [CH]1CO1	91.9
Si-H	O=C(C[SiH2])OC(=O)CC1CO1 + hydrogen atom ([H])	93.0
C-H	O=C([CH][SiH3])OC(=O)CC1CO1 + hydrogen atom ([H])	95.5
C-H	O=C(C[SiH3])OC(=O)C[C]1CO1 + hydrogen atom ([H])	103.5
C-H	O=C(C[SiH3])OC(=O)CC1[CH]O1 + hydrogen atom ([H])	104.6

O=C(C[SiH3])OC(=O)CCF

bond	radicals formed	bond dissociation enthalpy (kcal/mol)
C-Si	[CH2]C(=O)OC(=O)CCF + [SiH3]	83.2
C-C	[CH2]C(=O)OC(=O)C[SiH3] + [CH2]F	88.0
C-C	O=[C]OC(=O)CCF + [CH2][SiH3]	89.4
C-O	[O]C(=O)C[SiH3] + O=[C]CCF	90.1
C-O	O=[C]C[SiH3] + [O]C(=O)CCF	90.3
C-C	O=[C]OC(=O)C[SiH3] + [CH2]CF	91.1
Si-H	O=C(C[SiH2])OC(=O)CCF + hydrogen atom ([H])	92.9
C-H	O=C([CH]CF)OC(=O)C[SiH3] + hydrogen atom ([H])	95.3
C-H	O=C([CH][SiH3])OC(=O)CCF + hydrogen atom ([H])	95.7
C-H	O=C(C[SiH3])OC(=O)C[CH]F + hydrogen atom ([H])	100.5
C-F	[CH2]CC(=O)OC(=O)C[SiH3] + fluorine atom ([F])	112.9

O=C(Cc1ccc(Cl)cc1)OC(=O)CC(F)(F)F

bond	radicals formed	bond dissociation enthalpy (kcal/mol)
C-C	O=[C]OC(=O)CC(F)(F)F + [CH2]c1ccc(Cl)cc1	79.3
C-H	O=C([CH]c1ccc(Cl)cc1)OC(=O)CC(F)(F)F + hydrogen atom ([H])	85.4
C-C	O=[C]OC(=O)Cc1ccc(Cl)cc1 + [CH2]C(F)(F)F	90.2
C-O	[O]C(=O)Cc1ccc(Cl)cc1 + O=[C]CC(F)(F)F	90.9
C-O	O=[C]Cc1ccc(Cl)cc1 + [O]C(=O)CC(F)(F)F	92.8
C-C	[CH2]C(=O)OC(=O)Cc1ccc(Cl)cc1 + F[C](F)F	93.3
C-Cl	O=C(Cc1cc[c]cc1)OC(=O)CC(F)(F)F + chlorine atom ([Cl])	96.8
C-H	O=C([CH]C(F)(F)F)OC(=O)Cc1ccc(Cl)cc1 + hydrogen atom ([H])	100.7
C-C	[CH2]C(=O)OC(=O)CC(F)(F)F + Clc1cc[c]cc1	100.8
C-H	O=C(Cc1[c]cc(Cl)cc1)OC(=O)CC(F)(F)F + hydrogen atom ([H])	113.9
C-H	O=C(Cc1c[c]c(Cl)cc1)OC(=O)CC(F)(F)F + hydrogen atom ([H])	114.9
C-F	O=C(C[C](F)F)OC(=O)Cc1ccc(Cl)cc1 + fluorine atom ([F])	127.0